# Calculated geometry and vibrations (gas phase, Å, at the energy minimum)

## CC(=O)[C@]12CCC[C@]1(Cn1cccc1)CCC2, C15H21NO

38
CC(=O)[C@]12CCC[C@]1(Cn1cccc1)CCC2 C15H21NO
C 2.97 1.01 2.45
C 1.52 0.76 2.06
O 0.65 0.97 2.87
C 1.30 0.25 0.62
C 1.74 1.40 -0.30
C 0.49 2.32 -0.32
C -0.70 1.51 0.28
C -0.19 0.08 0.24
C -0.29 -0.43 -1.23
N -1.65 -0.65 -1.68
C -2.44 0.28 -2.30
C -3.65 -0.30 -2.60
C -3.58 -1.65 -2.15
C -2.34 -1.83 -1.59
C -0.62 -1.06 1.16
C 0.62 -2.00 1.17
C 1.83 -1.19 0.61
H 3.16 0.51 3.40
H 3.10 2.08 2.60
H 3.69 0.66 1.70
H 1.98 1.02 -1.29
H 2.63 1.92 0.06
H 0.27 2.65 -1.34
H 0.67 3.22 0.26
H -0.89 1.81 1.31
H -1.62 1.65 -0.28
H 0.16 0.28 -1.91
H 0.24 -1.37 -1.35
H -2.08 1.27 -2.50
H -4.47 0.18 -3.10
H -4.35 -2.40 -2.23
H -1.88 -2.70 -1.16
H -1.52 -1.56 0.82
H -0.82 -0.67 2.16
H 0.45 -2.89 0.57
H 0.83 -2.34 2.18
H 2.72 -1.33 1.21
H 2.08 -1.49 -0.41

Frequencies (harmonic, cm-1): 16, 38, 77, 86, 117, 123, 154, 171, 210, 239, 303, 308, 321, 328, 332, 392, 412, 518, 533, 560, 600, 626, 636, 643, 692, 705, 719, 733, 748, 771, 783, 824, 839, 865, 876, 880, 887, 896, 910, 936, 978, 980, 989, 997, 1007, 1017, 1050, 1058, 1082, 1088, 1109, 1114, 1126, 1164, 1168, 1169, 1206, 1210, 1250, 1250, 1262, 1270, 1286, 1303, 1311, 1320, 1322, 1327, 1330, 1342, 1364, 1386, 1392, 1432, 1451, 1484, 1485, 1489, 1496, 1502, 1516, 1518, 1524, 1531, 1544, 1557, 1761, 3053, 3056, 3056, 3064, 3066, 3080, 3093, 3094, 3096, 3098, 3111, 3114, 3131, 3132, 3147, 3151, 3155, 3243, 3251, 3262, 3272
Zero-point energy: 9.116 eV
Entropy at 298.15 K (vibrations below 60 cm^-1 counted as 60): 516.0 J/(mol K)
Rotational constants (GHz): 1.058, 0.324, 0.292

## CCc1nscc1[C@@H](O)c1cccc2snnc12, C12H11N3OS2

29
CCc1nscc1[C@@H](O)c1cccc2snnc12 C12H11N3OS2
C -2.46 3.23 -0.35
C -1.01 3.08 -0.82
C -0.80 1.78 -1.54
N -1.22 1.66 -2.79
S -0.91 0.14 -3.34
C -0.19 -0.41 -1.91
C -0.20 0.60 -0.98
C 0.34 0.54 0.43
O -0.66 0.84 1.38
C 1.02 -0.78 0.70
C 2.39 -0.94 0.59
C 3.00 -2.19 0.79
C 2.27 -3.32 1.11
C 0.89 -3.17 1.23
S -0.35 -4.29 1.61
N -1.57 -3.10 1.48
N -1.10 -1.96 1.18
C 0.27 -1.93 1.03
H -2.60 4.19 0.14
H -2.71 2.44 0.35
H -3.13 3.17 -1.20
H -0.76 3.88 -1.51
H -0.34 3.13 0.03
H 0.20 -1.41 -1.80
H 1.09 1.32 0.55
H -1.30 0.12 1.36
H 3.00 -0.09 0.34
H 4.08 -2.27 0.69
H 2.76 -4.27 1.26

Frequencies (harmonic, cm-1): 27, 34, 53, 67, 135, 152, 158, 174, 197, 201, 236, 273, 305, 356, 384, 403, 434, 495, 505, 515, 529, 550, 579, 594, 610, 628, 662, 694, 762, 769, 779, 786, 792, 807, 844, 852, 886, 904, 921, 966, 991, 993, 1058, 1081, 1092, 1098, 1139, 1186, 1191, 1203, 1246, 1257, 1280, 1297, 1322, 1342, 1357, 1384, 1404, 1409, 1446, 1450, 1462, 1490, 1503, 1506, 1516, 1564, 1615, 1632, 3046, 3054, 3060, 3105, 3126, 3136, 3181, 3198, 3216, 3236, 3727
Zero-point energy: 5.865 eV
Entropy at 298.15 K (vibrations below 60 cm^-1 counted as 60): 528.5 J/(mol K)
Rotational constants (GHz): 0.632, 0.217, 0.214

## NC(=O)/C=C/OCCl, C4H6ClNO2

14
NC(=O)/C=C/OCCl C4H6ClNO2
N 0.15 -2.64 -0.59
C 0.16 -1.77 0.46
O 0.25 -2.15 1.61
C 0.02 -0.34 0.07
C 0.05 0.57 1.05
O -0.08 1.91 0.93
C -0.40 2.42 -0.32
Cl 0.99 2.45 -1.43
H 0.37 -3.60 -0.39
H 0.27 -2.31 -1.53
H -0.08 -0.08 -0.97
H 0.20 0.27 2.07
H -1.18 1.83 -0.80
H -0.70 3.45 -0.17

Frequencies (harmonic, cm-1): 53, 82, 148, 182, 233, 267, 312, 414, 442, 553, 578, 652, 732, 742, 835, 957, 993, 1002, 1032, 1094, 1197, 1279, 1296, 1343, 1370, 1412, 1505, 1629, 1686, 1763, 3090, 3192, 3210, 3230, 3605, 3742
Zero-point energy: 2.843 eV
Entropy at 298.15 K (vibrations below 60 cm^-1 counted as 60): 388.0 J/(mol K)
Rotational constants (GHz): 3.496, 0.807, 0.689

## c1ccc(O[C@@H]2N[C@@H]2[C@H]2CO2)cc1, C10H11NO2

24
c1ccc(O[C@@H]2N[C@@H]2[C@H]2CO2)cc1 C10H11NO2
C -1.78 2.92 0.51
C -2.52 1.84 0.97
C -2.17 0.54 0.62
C -1.06 0.33 -0.21
O -0.79 -0.98 -0.50
C 0.25 -1.22 -1.39
N 0.85 -2.51 -1.20
C 1.65 -1.30 -0.91
C 2.00 -1.07 0.51
C 1.46 -1.91 1.58
O 2.81 -2.07 1.13
C -0.32 1.40 -0.68
C -0.68 2.70 -0.31
H -2.06 3.93 0.78
H -3.37 2.00 1.61
H -2.73 -0.31 0.96
H 0.05 -0.86 -2.39
H 1.11 -2.92 -2.09
H 2.42 -1.03 -1.63
H 2.29 -0.05 0.75
H 0.79 -2.71 1.31
H 1.36 -1.49 2.57
H 0.54 1.25 -1.32
H -0.10 3.53 -0.68

Frequencies (harmonic, cm-1): 28, 50, 74, 136, 158, 238, 251, 325, 389, 419, 434, 514, 576, 600, 622, 656, 704, 765, 798, 821, 836, 862, 866, 902, 914, 953, 979, 998, 1007, 1015, 1031, 1047, 1072, 1101, 1118, 1141, 1162, 1171, 1178, 1190, 1192, 1240, 1249, 1284, 1301, 1329, 1358, 1398, 1446, 1479, 1492, 1528, 1533, 1638, 1653, 3125, 3128, 3134, 3144, 3185, 3193, 3206, 3212, 3217, 3233, 3552
Zero-point energy: 5.304 eV
Entropy at 298.15 K (vibrations below 60 cm^-1 counted as 60): 435.1 J/(mol K)
Rotational constants (GHz): 1.656, 0.484, 0.462